## Reaction energies (calculated, gas phase, 298.15 K, machine-learned potential, ±3 kJ/mol)

reaction: type | reaction enthalpy (kJ/mol) | Gibbs energy of reaction (kJ/mol)
CC(=O)C1=CCCC1c1ccccc1 + Cl -> CC(=O)C1(Cl)CCCC1c1ccccc1: addition of hydrogen chloride to the C=C bond | -46 | 1
CC(=O)C1=CCCC1c1ccccc1 + O -> CC(=O)C1C(O)CCC1c1ccccc1: addition of water to the C=C bond | -35 | 16
CC(=O)C1=CCCC1c1ccccc1 + ClCl -> CC(=O)C1=CCCC1c1ccc(Cl)cc1 + Cl: chlorination of the aromatic ring | -124 | -121
CC(=O)C1=CCCC1c1ccccc1 + [H][H] -> CC(=O)C1CCCC1c1ccccc1: hydrogenation of the C=C bond | -104 | -66
CC(=O)C1=CCCC1c1ccccc1 + O[N+](=O)[O-] -> CC(=O)C1=CCCC1c1ccccc1[N+](=O)[O-] + O: nitration of the aromatic ring with nitric acid | -119 | -112
CC(=O)C1=CCCC1c1ccccc1 + NO -> CC(=NO)C1=CCCC1c1ccccc1 + O: oxime formation | -50 | -43
CC(=O)C1=CCCC1c1ccccc1 + O[N+](=O)[O-] -> CC(=O)C1=CCCC1c1cccc([N+](=O)[O-])c1 + O: nitration of the aromatic ring with nitric acid | -133 | -126
CC(=O)C1=CCCC1c1ccccc1 + C#N -> CC(O)(C#N)C1=CCCC1c1ccccc1: addition of hydrogen cyanide to the carbonyl group | -37 | 13
CC(=O)C1CCC=C1S + CN -> CN=C(C)C1CCC=C1S + O: imine formation with methylamine | -5 | -2
CC(=O)C1CCC=C1S + Cl -> CC(=O)C1CCCC1(S)Cl: addition of hydrogen chloride to the C=C bond | -42 | 6
CC(=O)C1CCC=C1S + CO -> COC(C)(O)C1CCC=C1S: addition of methanol to the carbonyl group | -41 | 17
CC(=O)C1CCC=C1S + [H][H] -> CC(=O)C1CCCC1S: hydrogenation of the C=C bond | -107 | -72
CC(=O)C1CCC=C1S + C -> CC + O=CC1CCC=C1S: exchange of groups with methane | 43 | 37
CC(=O)C1CCC=C1S + O -> CC(=O)C1CCCC1(O)S: addition of water to the C=C bond | -47 | 2
CC(=O)C1CCC=C1S + C#N -> CC(O)(C#N)C1CCC=C1S: addition of hydrogen cyanide to the carbonyl group | -48 | 4
CC(=O)C1CCC=C1S + O -> CC(=O)C1CCC(O)C1S: addition of water to the C=C bond | -39 | 14
CC(=O)CC1=CCCC1 + Br -> CC(=O)CC1(Br)CCCC1: addition of hydrogen bromide to the C=C bond | -66 | -17
CC(=O)CC1=CCCC1 + [H][H] -> CC(=O)CC1CCCC1: hydrogenation of the C=C bond | -106 | -70
CC(=O)CC1=CCCC1 + BrBr -> CC(=O)CC1(Br)CCCC1Br: addition of bromine to the C=C bond | -121 | -69
CC(=O)CC1=CCCC1 + O -> CC(=O)CC1(O)CCCC1: addition of water to the C=C bond | -51 | -1
CC(=O)CC1=CCCC1 + C -> CC + O=CCC1=CCCC1: exchange of groups with methane | 42 | 39
CC(=O)CC1=CCCC1 + NO -> CC(CC1=CCCC1)=NO + O: oxime formation | -48 | -41
CC(=O)CC1=CCCC1 + Br -> CC(=O)CC1CCCC1Br: addition of hydrogen bromide to the C=C bond | -70 | -22
CC(=O)CC1=CCCC1 + O -> CC(O)(O)CC1=CCCC1: hydration of the carbonyl group | -29 | 23
CC(=O)CC1C=CCC1 + [H][H] -> CC(O)CC1C=CCC1: hydrogenation of the C=O bond | -53 | -14
CC(=O)CC1C=CCC1 + C -> CC=O + CCC1C=CCC1: exchange of groups with methane | 42 | 35
CC(=O)CC1C=CCC1 + Cl -> CC(=O)CC1CCC(Cl)C1: addition of hydrogen chloride to the C=C bond | -63 | -16
CC(=O)CC1C=CCC1 + O -> CC(=O)CC1CCC(O)C1: addition of water to the C=C bond | -43 | 10
CC(=O)CC1C=CCC1 + C#N -> CC(O)(C#N)CC1C=CCC1: addition of hydrogen cyanide to the carbonyl group | -41 | 9
CC(=O)CC1C=CCC1 + ClCl -> CC(=O)CC1C=CCC1Cl + Cl: chlorination of a saturated carbon | -132 | -127
CC(=O)CC1C=CCC1 + NO -> CC(CC1C=CCC1)=NO + O: oxime formation | -44 | -38
CC(=O)CC1C=CCC1 + BrBr -> CC(=O)CC1CCC(Br)C1Br: addition of bromine to the C=C bond | -127 | -77